Bond lengths and angles, calculated (gas phase, atoms numbered as in the SMILES, hydrogens last)

Clc1ccc(Br)nc1

bond: length (Å)
Cl1-C2: 1.724
C2:C3: 1.389
C3:C4: 1.385
C4:C5: 1.392
C5-Br6: 1.891
C5:N7: 1.317
N7:C8: 1.336
C8:C2: 1.387
C3-H9: 1.080
C4-H10: 1.079
C8-H11: 1.081

angle: value (degrees)
Cl1-C2-C3: 120.6
Cl1-C2-C8: 119.9
C3-C2-C8: 119.5
C2-C3-C4: 118.2
C3-C4-C5: 117.6
C4-C5-Br6: 118.5
C4-C5-N7: 124.7
Br6-C5-N7: 116.7
C5-N7-C8: 117.5
N7-C8-C2: 122.4

O=[N+]([O-])c1ccccc1

bond: length (Å)
O1=N2: 1.222
N2-O3: 1.222
N2-C4: 1.470
C4:C5: 1.386
C5:C6: 1.389
C6:C7: 1.391
C7:C8: 1.391
C8:C9: 1.389
C9:C4: 1.386
C5-H10: 1.078
C6-H11: 1.080
C7-H12: 1.080
C8-H13: 1.080
C9-H14: 1.078

angle: value (degrees)
O1-N2-O3: 124.8
O1-N2-C4: 117.6
O3-N2-C4: 117.6
N2-C4-C5: 118.7
N2-C4-C9: 118.7
C5-C4-C9: 122.7
C4-C5-C6: 118.3
C5-C6-C7: 120.2
C6-C7-C8: 120.3
C7-C8-C9: 120.2
C8-C9-C4: 118.3

N#C/C=C/C=C/c1ccccc1

bond: length (Å)
N1#C2: 1.159
C2-C3: 1.425
C3=C4: 1.347
C4-C5: 1.441
C5=C6: 1.347
C6-C7: 1.460
C7:C8: 1.398
C8:C9: 1.389
C9:C10: 1.389
C10:C11: 1.394
C11:C12: 1.386
C12:C7: 1.401
C3-H13: 1.081
C4-H14: 1.084
C5-H15: 1.083
C6-H16: 1.086
C8-H17: 1.082
C9-H18: 1.081
C10-H19: 1.080
C11-H20: 1.081
C12-H21: 1.081

angle: value (degrees)
N1-C2-C3: 179.4
C2-C3-C4: 121.8
C3-C4-C5: 123.5
C4-C5-C6: 121.8
C5-C6-C7: 127.0
C6-C7-C8: 118.5
C6-C7-C12: 123.1
C8-C7-C12: 118.4
C7-C8-C9: 121.0
C8-C9-C10: 119.9
C9-C10-C11: 119.6
C10-C11-C12: 120.4
C11-C12-C7: 120.6

N#C/C=C\C=C/c1ccccc1

bond: length (Å)
N1#C2: 1.159
C2-C3: 1.428
C3=C4: 1.348
C4-C5: 1.446
C5=C6: 1.348
C6-C7: 1.469
C7:C8: 1.399
C8:C9: 1.390
C9:C10: 1.390
C10:C11: 1.391
C11:C12: 1.388
C12:C7: 1.399
C3-H13: 1.079
C4-H14: 1.081
C5-H15: 1.083
C6-H16: 1.084
C8-H17: 1.081
C9-H18: 1.081
C10-H19: 1.081
C11-H20: 1.081
C12-H21: 1.082

angle: value (degrees)
N1-C2-C3: 179.7
C2-C3-C4: 122.3
C3-C4-C5: 124.0
C4-C5-C6: 125.4
C5-C6-C7: 127.4
C6-C7-C8: 122.4
C6-C7-C12: 119.0
C8-C7-C12: 118.6
C7-C8-C9: 120.6
C8-C9-C10: 120.2
C9-C10-C11: 119.7
C10-C11-C12: 120.1
C11-C12-C7: 120.8